Geometry and vibrations of O=C(/C=C\B(O)O)OCCF, C5H8BFO4, calculated (isolated molecules, Å, at the energy minimum)

19
O=C(/C=C\B(O)O)OCCF
O -0.821 0.536 0.033
C 0.354 0.280 -0.149
C 1.293 -0.358 0.796
C 1.007 -0.761 2.045
B -0.323 -0.712 2.896
O -1.512 -0.217 2.499
O -0.194 -1.237 4.149
O 0.976 0.567 -1.298
C 0.171 1.197 -2.305
C -0.645 0.193 -3.070
F 0.191 -0.621 -3.815
H 2.288 -0.487 0.391
H 1.846 -1.205 2.572
H -1.463 0.123 1.590
H -1.022 -1.189 4.631
H -0.487 1.931 -1.843
H 0.881 1.686 -2.965
H -1.227 -0.438 -2.401
H -1.312 0.713 -3.757

Harmonic vibrations (cm^-1): 27, 58, 73, 102, 127, 183, 243, 265, 307, 315, 410, 469, 506, 546, 603, 627, 718, 747, 794, 839, 860, 892, 900, 962, 1041, 1042, 1078, 1115, 1150, 1155, 1218, 1249, 1286, 1329, 1356, 1407, 1438, 1454, 1469, 1481, 1513, 1674, 1746, 3068, 3090, 3134, 3141, 3159, 3189, 3601, 3854
Zero-point energy: 90.1 kcal/mol
Entropy at 298.15 K (vibrations below 60 cm^-1 counted as 60): 441.9 J/(mol K)
Rotational constants (GHz): 2.887, 0.438, 0.415